Enthalpies of isomers, calculated (gas phase, 298.15 K, machine-learned potential, ±0.011 eV):

**C8H12O3**

isomer                         ΔH relative to the lowest isomer listed (eV)
CC(=O)CC[C@@H](C=O)[C@@H]1CO1  0.000
CC(=O)CC[C@@H](C=O)[C@H]1CO1   0.032

**C12H24N4O2S**

isomer                                           ΔH relative to the lowest isomer listed (eV)
NS(=O)(=O)[C@@H]1CCCCC[C@@H]1/N=N/[C@H]1CCCCN1   0.032
NS(=O)(=O)[C@@H]1CCCCC[C@@H]1/N=N/[C@@H]1CCCCN1  0.000

**C12H22O2S**

isomer                                ΔH relative to the lowest isomer listed (eV)
CC(C)OC[C@@H]1CC[C@H]2CCS[C@@H]2OC1   0.099
CC(C)OC[C@@H]1CC[C@@H]2CCS[C@@H]2OC1  0.104
CC(C)OC[C@@H]1CC[C@H]2CCS[C@H]2OC1    0.000
CC(C)OC[C@@H]1CC[C@@H]2CCS[C@H]2OC1   0.127